Computed positions (Å), relaxed molecules. Atoms in no particular order

14
C4H5NO3S
C -0.359 1.445 0.863
H 1.633 -0.558 1.118
N -0.463 1.745 -1.434
C -0.839 -0.599 -0.505
C -0.544 0.855 -0.321
S -0.593 -1.516 1.029
O -0.183 1.944 1.883
H 1.592 -2.077 0.186
C 1.209 -1.557 1.062
H 1.489 -2.109 1.955
O -0.641 1.262 -2.544
H -1.876 -0.751 -0.798
O -0.220 2.928 -1.202
H -0.207 -1.008 -1.293

Bonds of each atom but hydrogen, with their lengths:
C1: C5 1.336, O7 1.149
N3: C5 1.427, O11 1.224, O13 1.230
C4: C5 1.495, S6 1.804, H12 1.088, H14 1.090
C5: C1 1.336, N3 1.427, C4 1.495
S6: C4 1.804, C9 1.803
O7: C1 1.149
C9: H2 1.087, S6 1.803, H8 1.088, H10 1.087
O11: N3 1.224
O13: N3 1.230

Double bonds: C1=C5, C1=O7, N3=O13

SMILES: CSCC(=C=O)[N+](=O)[O-]

Atoms in the order of the SMILES: C9, S6, C4, C5, C1, O7, N3, O13, O11

16
C5H7ClO3
H 2.868 0.948 0.154
C 2.751 -0.126 0.300
C -2.751 -0.041 -0.877
H 3.009 -0.348 1.336
H 0.449 1.001 1.277
H -2.540 -0.941 -1.450
O 0.978 -1.091 -0.981
Cl -3.575 1.116 -1.917
H 3.413 -0.656 -0.376
O -1.014 -0.321 0.635
C 0.312 -0.058 1.057
C -1.440 0.492 -0.354
C 1.324 -0.496 0.009
H 0.462 -0.635 1.969
O -0.846 1.457 -0.736
H -3.399 -0.300 -0.045

Bonds of each atom but hydrogen, with their lengths:
C2: H1 1.090, H4 1.090, H9 1.084, C13 1.503
C3: H6 1.088, Cl8 1.760, C12 1.509, H16 1.086
O7: C13 1.206
Cl8: C3 1.760
O10: C11 1.416, C12 1.349
C11: H5 1.090, O10 1.416, C13 1.521, H14 1.090
C12: C3 1.509, O10 1.349, O15 1.196
C13: C2 1.503, O7 1.206, C11 1.521
O15: C12 1.196

Double bonds: O7=C13, C12=O15

SMILES: CC(=O)COC(=O)CCl

Atoms in the order of the SMILES: C2, C13, O7, C11, O10, C12, O15, C3, Cl8